## Vibrations of CN(C)[C@@]1(C(=O)O)Cc2snnc2CN1, C8H12N4O2S (computed, gas phase, harmonic)

Frequencies (harmonic, cm-1): 40, 76, 110, 129, 174, 192, 214, 240, 256, 280, 299, 310, 346, 357, 404, 424, 476, 512, 529, 555, 586, 612, 646, 677, 727, 742, 765, 780, 812, 857, 894, 936, 992, 1032, 1066, 1074, 1110, 1117, 1129, 1180, 1195, 1199, 1210, 1250, 1271, 1292, 1294, 1313, 1325, 1370, 1387, 1428, 1445, 1466, 1472, 1485, 1497, 1506, 1510, 1519, 1530, 1582, 1830, 2986, 3001, 3043, 3050, 3102, 3106, 3110, 3122, 3153, 3156, 3526, 3620
Zero-point energy: 134.4 kcal/mol
Entropy at 298.15 K (vibrations below 60 cm^-1 counted as 60): 477.9 J/(mol K)
Rotational constants (GHz): 1.079, 0.385, 0.355